Heats of reaction (calculated, gas phase, 298.15 K, ±0.9 kcal/mol)

reaction: type | reaction enthalpy (kcal/mol) | Gibbs energy of reaction (kcal/mol) | log10 K
- COc1ccc(-c2cc(N)n[nH]2)cc1 + ClCl (chlorine) = COc1ccc(-c2cc(N)n[nH]2)cc1Cl + Cl (hydrogen chloride): chlorination of the aromatic ring | -27.4 | -26.8 | 19.7
- COc1ccc(-c2cc(N)n[nH]2)cc1 + O[N+](=O)[O-] (nitric acid) = COc1ccc(-c2cc(N)n[nH]2)c([N+](=O)[O-])c1 + O (water): nitration of the aromatic ring with nitric acid | -26.3 | -24.4 | 17.9